Conformers, computed (isolated molecules, atoms numbered as in the SMILES, hydrogens last, ±0.4 kJ/mol)

**CC(=O)c1ccc(C(N)=O)s1**

conformer: shape, ΔE (kJ/mol)
- 1: C1-C2-C4-C5 0°; C6-C7-C8-N9 179°; C7-C8-N9-H17 -6°, 0.0
- 2: C1-C2-C4-C5 0°; C6-C7-C8-N9 -8°; C7-C8-N9-H17 -172°, 2.9
- 3: C1-C2-C4-C5 -180°; C6-C7-C8-N9 -4°; C7-C8-N9-H17 -16°, 3.1
- 4: C1-C2-C4-C5 180°; C6-C7-C8-N9 170°; C7-C8-N9-H17 -19°, 4.7

**CC(=O)c1ccc(C=O)s1**

- 1: C1-C2-C4-C5 0°; C6-C7-C8-O9 179°, 0.0
- 2: C1-C2-C4-C5 -179°; C6-C7-C8-O9 180°, 0.8
- 3: C1-C2-C4-C5 -180°; C6-C7-C8-O9 0°, 5.7